## Electron affinities of radicals, computed (isolated molecules, 298.15 K, ±1.9 kJ/mol)

| radical | anion | electron affinity (kJ/mol) |
| --- | --- | --- |
| [S]c1cccc(S)n1 | [S-]c1cccc(S)n1 | 268 |
| [S]c1cccc(Cl)n1 | [S-]c1cccc(Cl)n1 | 280 |
| [C]#Cc1ccc(C)cn1 | [C-]#Cc1ccc(C)cn1 | 316 |